Molecules in contact, computed (gas phase, best geometry found, against the relaxed molecules far apart, from a machine-learned potential, ±0.4 kJ/mol)

pair,energy gained on contact (kJ/mol),closest contact
CC/N=N/C with COC=O (methyl formate),17.7,H···O 2.56 Å
CC[N+](C)(C)[O-] with CNC (dimethylamine),38.8,O···H 1.94 Å